Calculated enthalpies of isomers of C12H12N4O2S (gas phase, 298.15 K, ±0.8 kcal/mol)

isomer	ΔH relative to the lowest isomer listed (kcal/mol)
Cc1cc(C=O)nc(N(C/C=N/O)c2cscn2)c1	26.5
Cc1nnc(/C=C/C(=O)O)nc1CCc1cncs1	0.0
O=C(N[C@H]1CCSCO1)c1ccc2nncnc2c1	2.9